Geometry and vibrations (computed, gas phase, Å, at the energy minimum)

CC(=O)NC/C=C/CO[N+](=O)[O-], C6H10N2O4

Vibrational wavenumbers, cm⁻¹: 12, 27, 36, 49, 65, 90, 152, 172, 209, 290, 342, 364, 416, 453, 492, 525, 604, 619, 652, 664, 775, 834, 851, 873, 950, 988, 1005, 1016, 1030, 1060, 1089, 1128, 1164, 1254, 1276, 1297, 1314, 1328, 1338, 1387, 1405, 1409, 1474, 1480, 1485, 1495, 1548, 1702, 1727, 1750, 3059, 3067, 3089, 3123, 3143, 3145, 3152, 3156, 3161, 3652
Zero-point energy: 451 kJ/mol
Entropy at 298.15 K (vibrations below 60 cm^-1 counted as 60): 485.2 J/(mol K)
Rotational constants (GHz): 1.678, 0.395, 0.348

22
C6H10N2O4
C 2.4758 0.2887 -2.6934
C 1.4480 1.0992 -1.9456
O 0.6591 1.8311 -2.5161
N 1.4648 0.9693 -0.5886
C 0.4359 1.5869 0.2265
C -0.7419 0.6797 0.4023
C -1.2029 0.2764 1.5851
C -2.3756 -0.6313 1.7295
O -2.0147 -1.8594 2.4083
N -1.3098 -2.7600 1.5935
O -0.8674 -3.6896 2.2063
O -1.2408 -2.5171 0.4147
H 3.0278 0.9551 -3.3509
H 3.1705 -0.2327 -2.0390
H 1.9548 -0.4365 -3.3149
H 2.0201 0.2363 -0.1862
H 0.8582 1.8591 1.1929
H 0.1367 2.4951 -0.2937
H -1.2141 0.3319 -0.5106
H -0.7253 0.6041 2.5024
H -3.1249 -0.2252 2.4054
H -2.8342 -0.8611 0.7719

CC(=O)NC/C=C\CO[N+](=O)[O-], C6H10N2O4

Vibrational wavenumbers, cm⁻¹: 31, 46, 50, 66, 74, 108, 120, 185, 259, 307, 348, 388, 436, 490, 531, 538, 612, 632, 658, 686, 767, 780, 862, 881, 949, 983, 1005, 1019, 1023, 1036, 1061, 1118, 1154, 1256, 1284, 1293, 1314, 1317, 1367, 1390, 1408, 1445, 1474, 1481, 1494, 1500, 1549, 1696, 1714, 1744, 3058, 3087, 3101, 3142, 3144, 3148, 3160, 3168, 3182, 3647
Zero-point energy: 453 kJ/mol
Entropy at 298.15 K (vibrations below 60 cm^-1 counted as 60): 478.1 J/(mol K)
Rotational constants (GHz): 1.666, 0.487, 0.405

22
C6H10N2O4
C -1.3388 -3.2405 -0.3350
C -0.1586 -2.3952 -0.7428
O 0.4999 -2.6376 -1.7400
N 0.1384 -1.3592 0.0871
C 1.1906 -0.4180 -0.2467
C 0.6667 0.6679 -1.1389
C 0.5349 1.9625 -0.8386
C 0.9109 2.6043 0.4540
O -0.2626 3.1354 1.1278
N -1.0468 2.1559 1.7381
O -2.1021 2.5683 2.1218
O -0.5870 1.0397 1.8286
H -0.9880 -4.2520 -0.1432
H -1.8487 -2.8648 0.5492
H -2.0375 -3.2831 -1.1670
H -0.5190 -1.0936 0.7986
H 1.9624 -0.9791 -0.7703
H 1.6071 -0.0291 0.6774
H 0.3369 0.3272 -2.1135
H 0.1030 2.6298 -1.5743
H 1.4900 3.5110 0.2963
H 1.4479 1.9501 1.1316